**Computed conformers of C[C@H]1CCc2nc(N)ncc2[C@H]1[C@@H](CC(F)F)c1cncs1 (gas phase, atoms numbered as in the SMILES, hydrogens last, ±0.1 kcal/mol)**

{"conformer": "1", "shape": "N6-C7-N8-H31 -18°; C11-C12-C13-C14 -66°; C12-C13-C14-C15 -169°; C13-C14-C15-F16 60°; C12-C13-C18-C19 121°", "energy_above_the_lowest_kcal_per_mol": 0.00}
{"conformer": "2", "shape": "N6-C7-N8-H31 -17°; C11-C12-C13-C14 -67°; C12-C13-C14-C15 -61°; C13-C14-C15-F16 -172°; C12-C13-C18-C19 121°", "energy_above_the_lowest_kcal_per_mol": 1.78}
{"conformer": "3", "shape": "N6-C7-N8-H31 -18°; C11-C12-C13-C14 57°; C12-C13-C14-C15 -160°; C13-C14-C15-F16 -178°; C12-C13-C18-C19 89°", "energy_above_the_lowest_kcal_per_mol": 3.47}
{"conformer": "4", "shape": "N6-C7-N8-H31 164°; C11-C12-C13-C14 -67°; C12-C13-C14-C15 -162°; C13-C14-C15-F16 170°; C12-C13-C18-C19 -65°", "energy_above_the_lowest_kcal_per_mol": 3.72}